Isomers, computed (isolated molecules, 298.15 K, machine-learned potential, ±1.3 kJ/mol)

C14H13F2NO4:

isomer: relative enthalpy (kJ/mol)
CC(F)(F)c1cc(/C=C(/O)C#N)cc(C(=O)O)c1CCO: 8.6
CC(F)(F)c1cc(/C=C(\O)C#N)cc(C(=O)O)c1CCO: 0.0

C4H6N6O3:

NC(=O)n1nnnc1CO/C=N\O: 9.2
NC(=O)n1nnnc1CO/C=N/O: 0.0

C4H4F5N:

FC(F)[C@H]1C[N@]1C(F)(F)F: 57.5
FC(F)C/N=C/C(F)(F)F: 28.5
N=C(CC(F)F)C(F)(F)F: 0.0